A relaxed molecule, calculated positions (nm). Atoms in no particular order

{"atoms": ["H", "C", "O", "O", "C", "H", "N", "H", "C", "H", "C", "H", "C", "H", "O", "C", "H", "C", "C", "H", "H"],
 "positions": [[-0.2062, 0.0944, -0.0061], [0.1188, -0.2878, 0.1414], [0.0813, 0.2332, -0.0091], [-0.0238, -0.0642, 0.0885], [0.0057, -0.0741, -0.0289], [-0.1965, 0.3468, 0.089], [0.1097, -0.3141, 0.2538], [-0.1302, 0.231, 0.2035], [-0.0475, 0.0216, -0.1331], [-0.0367, 0.3769, 0.1634], [-0.104, 0.3012, 0.1242], [-0.1087, -0.0355, -0.2033], [0.1447, -0.2764, 0.0003], [-0.1733, 0.1961, -0.1455], [0.2257, -0.3722, -0.0504], [0.0943, -0.1809, -0.0792], [0.1207, -0.1832, -0.1839], [-0.1265, 0.1336, -0.069], [-0.0372, 0.2241, 0.014], [0.2528, -0.4321, 0.0198], [0.0371, 0.0612, -0.1893]]}

Bonds of each atom but hydrogen, with their lengths:
C2: N7 0.1158, C13 0.1439
O3: C19 0.1211
O4: C5 0.1215
C5: O4 0.1215, C9 0.1512, C16 0.1476
N7: C2 0.1158
C9: C5 0.1512, H12 0.1092, C18 0.1513, H21 0.1090
C11: H6 0.1090, H8 0.1091, H10 0.1086, C19 0.1502
C13: C2 0.1439, O15 0.1353, C16 0.1341
O15: C13 0.1353, H20 0.0962
C16: C5 0.1476, C13 0.1341, H17 0.1080
C18: H1 0.1088, C9 0.1513, H14 0.1093, C19 0.1518
C19: O3 0.1211, C11 0.1502, C18 0.1518

Double bonds: O3=C19, O4=C5, C13=C16
Triple bond: C2#N7

SMILES: CC(=O)CCC(=O)/C=C(/O)C#N

Atoms in the order of the SMILES: C11, C19, O3, C18, C9, C5, O4, C16, C13, O15, C2, N7